# Computed bond strengths (isolated molecules, 298.15 K, some bonds left out, from a machine-learned potential, ±0.6 kcal/mol)

## Nc1cccc(NCC2CCCCC2)c1

| bond | radicals formed | bond dissociation enthalpy (kcal/mol) |
| --- | --- | --- |
| C-H | Nc1[c]ccc(NCC2CCCCC2)c1 + hydrogen atom ([H]) | 114.3 |
| C-H | Nc1cc[c]c(NCC2CCCCC2)c1 + hydrogen atom ([H]) | 114.0 |
| C-H | Nc1[c]c(NCC2CCCCC2)ccc1 + hydrogen atom ([H]) | 113.0 |
| C-H | Nc1c[c]cc(NCC2CCCCC2)c1 + hydrogen atom ([H]) | 112.2 |
| C-N | amino radical ([NH2]) + [c]1cccc(NCC2CCCCC2)c1 | 103.8 |
| C-N | Nc1c[c]ccc1 + [NH]CC1CCCCC1 | 100.4 |
| C-H | Nc1cccc(NCC2[CH]CCCC2)c1 + hydrogen atom ([H]) | 99.2 |
| C-H | Nc1cccc(NCC2C[CH]CCC2)c1 + hydrogen atom ([H]) | 99.0 |
| C-H | Nc1cccc(NCC2CC[CH]CC2)c1 + hydrogen atom ([H]) | 99.0 |
| C-H | Nc1cccc(NC[C]2CCCCC2)c1 + hydrogen atom ([H]) | 97.0 |
| C-H | Nc1cccc(N[CH]C2CCCCC2)c1 + hydrogen atom ([H]) | 91.1 |
| N-H | [NH]c1cccc(NCC2CCCCC2)c1 + hydrogen atom ([H]) | 90.3 |
| N-H | Nc1cccc([N]CC2CCCCC2)c1 + hydrogen atom ([H]) | 87.9 |
| C-C | [CH2]Nc1cccc(N)c1 + [CH]1CCCCC1 | 80.4 |
| C-N | [NH]c1cccc(N)c1 + [CH2]C1CCCCC1 | 73.5 |

## O=C(C=CC(O)Br)c1ccc([N+](=O)[O-])cc1

| bond | radicals formed | bond dissociation enthalpy (kcal/mol) |
| --- | --- | --- |
| C-H | O=C(C=CC(O)Br)c1c[c]c([N+](=O)[O-])cc1 + hydrogen atom ([H]) | 115.9 |
| C-H | O=C(C=CC(O)Br)c1[c]cc([N+](=O)[O-])cc1 + hydrogen atom ([H]) | 111.9 |
| C-H | O=C(C=[C]C(O)Br)c1ccc([N+](=O)[O-])cc1 + hydrogen atom ([H]) | 107.7 |
| C-H | O=C([C]=CC(O)Br)c1ccc([N+](=O)[O-])cc1 + hydrogen atom ([H]) | 106.7 |
| C-C | [CH]=CC(=O)c1ccc([N+](=O)[O-])cc1 + O[CH]Br | 99.3 |
| C-C | O=[C]c1ccc([N+](=O)[O-])cc1 + [CH]=CC(O)Br | 97.7 |
| C-C | O=[C]C=CC(O)Br + O=[N+]([O-])c1cc[c]cc1 | 97.4 |
| C-O | O=C(C=C[CH]Br)c1ccc([N+](=O)[O-])cc1 + hydroxyl radical ([OH]) | 78.7 |
| C-H | O=C(C=C[C](O)Br)c1ccc([N+](=O)[O-])cc1 + hydrogen atom ([H]) | 78.6 |
| C-Br | O=C(C=C[CH]O)c1ccc([N+](=O)[O-])cc1 + bromine atom ([Br]) | 39.9 |

## O=[N+]([O-])C=CC1CCC1

| bond | radicals formed | bond dissociation enthalpy (kcal/mol) |
| --- | --- | --- |
| C-H | O=[N+]([O-])[C]=CC1CCC1 + hydrogen atom ([H]) | 116.9 |
| C-H | O=[N+]([O-])C=[C]C1CCC1 + hydrogen atom ([H]) | 109.0 |
| C-C | [CH]=C[N+](=O)[O-] + [CH]1CCC1 | 106.3 |
| C-H | O=[N+]([O-])C=CC1[CH]CC1 + hydrogen atom ([H]) | 100.9 |
| C-H | O=[N+]([O-])C=CC1C[CH]C1 + hydrogen atom ([H]) | 100.5 |
| C-H | O=[N+]([O-])C=C[C]1CCC1 + hydrogen atom ([H]) | 82.3 |
| C-N | O=[N+][O-] + [CH]=CC1CCC1 | 72.7 |

## C=CC(OC=CS)c1ccccc1

| bond | radicals formed | bond dissociation enthalpy (kcal/mol) |
| --- | --- | --- |
| C-H | C=CC(OC=CS)c1cc[c]cc1 + hydrogen atom ([H]) | 112.9 |
| C-H | C=CC(OC=CS)c1[c]cccc1 + hydrogen atom ([H]) | 112.7 |
| C-H | C=CC(OC=CS)c1c[c]ccc1 + hydrogen atom ([H]) | 112.7 |
| C-H | [CH]=CC(OC=CS)c1ccccc1 + hydrogen atom ([H]) | 111.9 |
| C-H | C=[C]C(OC=CS)c1ccccc1 + hydrogen atom ([H]) | 109.5 |
| C-H | C=CC(O[C]=CS)c1ccccc1 + hydrogen atom ([H]) | 109.0 |
| C-H | C=CC(OC=[C]S)c1ccccc1 + hydrogen atom ([H]) | 104.8 |
| C-O | C=CC([O])c1ccccc1 + [CH]=CS | 102.1 |
| C-S | [CH]=COC(C=C)c1ccccc1 + sulfanyl radical ([SH]) | 88.0 |
| C-C | C=C[CH]OC=CS + phenyl radical ([c]1ccccc1) | 86.5 |
| C-C | vinyl radical ([CH]=C) + SC=CO[CH]c1ccccc1 | 86.4 |
| C-H | C=C[C](OC=CS)c1ccccc1 + hydrogen atom ([H]) | 76.9 |
| S-H | C=CC(OC=C[S])c1ccccc1 + hydrogen atom ([H]) | 76.6 |
| C-O | C=C[CH]c1ccccc1 + [O]C=CS | 32.8 |